Distorted molecules: calculated positions (Å) and forces (eV/Å, ±0.009); atoms in the order of the SMILES, hydrogens last

C=C[C@H](OC(=O)CO)C(=O)OC

Energy above the relaxed shape: 0.471 eV

atom  x (Å)   y (Å)   z (Å)   Fx (eV/Å)  Fy (eV/Å)  Fz (eV/Å)
C1    -3.174  -0.356  0.470   -0.014     0.000      -0.005
C2    -1.921  -0.775  0.619   -0.018     0.022      0.020
C3    -0.766  -0.134  -0.078  0.139      -0.136     -0.108
O4    -0.025  -1.179  -0.713  -0.689     -0.565     0.524
C5    0.992   -0.759  -1.474  -1.630     -9.342     1.604
O6    1.216   0.306   -1.685  2.246      10.427     -2.104
C7    1.810   -1.903  -2.009  -0.047     -0.457     0.061
O8    2.781   -1.444  -2.907  -0.035     0.043      0.024
C9    0.139   0.573   0.926   -0.049     -0.035     0.028
O10   1.126   0.092   1.411   0.004      0.029      -0.011
O11   -0.354  1.777   1.215   0.038      0.040      0.029
C12   0.405   2.506   2.191   0.014      -0.024     -0.045
H13   -3.415  0.466   -0.191  -0.001     -0.010     0.013
H14   -3.988  -0.822  1.007   0.012      0.005      -0.010
H15   -1.675  -1.597  1.279   0.006      0.008      -0.011
H16   -1.100  0.592   -0.816  -0.034     0.026      0.019
H17   1.145   -2.614  -2.499  0.031      -0.029     -0.014
H18   2.262   -2.406  -1.150  0.022      -0.024     -0.026
H19   2.780   -0.483  -2.841  0.034      0.002      -0.021
H20   1.415   2.672   1.826   -0.010     -0.001     0.009
H21   0.446   1.952   3.124   -0.002     -0.010     0.017
H22   -0.117  3.445   2.321   -0.017     0.030      0.007

O=C(C[SiH3])NCc1ccco1

Energy above the relaxed shape: 0.527 eV

atom  x (Å)   y (Å)   z (Å)   Fx (eV/Å)  Fy (eV/Å)  Fz (eV/Å)
O1    1.594   1.101   -1.269  -1.341     1.053      4.214
C2    1.188   1.370   -0.068  1.312      -2.510     -2.893
C3    0.528   2.641   0.304   0.095      -0.091     1.053
Si4   -1.241  2.609   -0.302  -0.348     0.841      -0.630
N5    1.263   0.412   0.941   0.265      1.258      -1.445
C6    1.572   -0.948  0.612   2.789      -0.342     0.760
C7    0.451   -1.694  0.112   -1.988     -1.005     0.873
C8    0.005   -2.037  -1.096  -0.225     -0.362     -1.989
C9    -1.262  -2.712  -0.902  0.291      -0.016     -0.788
C10   -1.522  -2.743  0.415   2.690      1.525      -1.145
O11   -0.488  -2.103  1.056   0.252      0.028      0.621
H12   1.088   3.435   -0.163  -0.039     0.431      -0.122
H13   0.524   2.784   1.414   0.091      -0.035     -0.824
H14   -1.977  1.443   0.189   0.004      -0.166     0.205
H15   -1.255  2.605   -1.781  0.021      -0.086     0.119
H16   -1.910  3.877   0.128   0.124      -0.367     0.048
H17   0.802   0.591   1.798   -0.371     0.217      0.579
H18   2.074   -1.455  1.489   -0.866     0.563      -0.660
H19   2.382   -0.925  -0.138  -0.582     0.043      0.064
H20   0.513   -1.840  -2.064  -0.531     -0.167     1.018
H21   -1.874  -3.135  -1.666  -0.200     -0.124     -0.304
H22   -2.278  -3.133  0.986   -1.444     -0.688     1.248

O=P(O)(O)O[C@H]1CCC[C@@H](F)C1

Energy above the relaxed shape: 0.910 eV

atom  x (Å)   y (Å)   z (Å)   Fx (eV/Å)  Fy (eV/Å)  Fz (eV/Å)
O1    -2.097  0.594   2.451   -1.249     0.702      -0.195
P2    -1.401  -0.616  2.097   3.195      -0.616     1.706
O3    -1.972  -1.793  1.291   -1.255     -0.502     0.130
O4    -0.818  -1.380  3.393   -0.909     1.225      0.969
O5    -0.036  -0.355  1.325   0.597      0.919      -0.569
C6    0.161   0.897   0.599   -1.624     -1.499     -2.050
C7    1.601   0.938   0.047   -0.572     1.170      1.909
C8    1.862   -0.170  -0.898  -1.370     -2.874     -0.743
C9    0.855   -0.118  -2.145  2.797      0.867      0.821
C10   -0.554  -0.106  -1.683  -1.370     -0.196     -0.550
F11   -0.932  -1.450  -1.293  0.510      0.548      0.499
C12   -0.907  0.906   -0.606  3.507      1.353      -0.326
H13   -1.628  -1.823  0.399   0.194      -0.034     -0.657
H14   -0.890  -0.771  4.186   0.099      -1.129     -1.546
H15   -0.118  1.699   1.236   0.170      0.777      0.688
H16   1.763   1.937   -0.420  -0.185     -0.617     0.167
H17   2.264   0.912   0.943   -0.245     -0.105     -0.701
H18   1.716   -1.221  -0.394  0.315      2.054      -0.724
H19   2.873   -0.133  -1.260  0.442      -0.043     -0.226
H20   1.188   0.842   -2.695  -1.116     -1.447     0.529
H21   1.029   -1.000  -2.778  -0.063     0.452      0.036
H22   -1.217  -0.002  -2.532  -0.141     0.496      -0.251
H23   -0.785  1.948   -1.064  -0.305     -1.333     0.341
H24   -1.903  0.807   -0.306  -1.423     -0.165     0.742

COCCC(=O)OOC(C)=O

Energy above the relaxed shape: 10.715 eV

atom  x (Å)   y (Å)   z (Å)   Fx (eV/Å)  Fy (eV/Å)  Fz (eV/Å)
C1    -0.560  2.894   -2.503  -0.968     -4.652     -4.163
O2    -0.883  2.220   -1.375  -0.312     -4.987     3.156
C3    -1.327  0.728   -1.502  -0.217     8.667      -18.124
C4    -1.516  0.083   -0.449  -7.771     -8.223     11.564
C5    -0.402  -0.097  0.299   15.021     -7.921     2.118
O6    0.906   -0.841  -0.271  -5.925     4.172      1.121
O7    -0.229  -0.370  1.637   -6.457     3.563      -0.183
O8    0.968   -0.612  2.298   -0.394     0.639      -2.864
C9    1.132   -1.921  2.049   2.569      -3.268     5.550
C10   2.371   -2.276  2.782   4.076      2.032      -0.540
O11   0.395   -2.840  1.966   -3.082     -0.039     -2.576
H12   -1.478  3.046   -3.053  -0.218     0.582      -0.608
H13   0.171   2.367   -3.252  -0.952     0.752      1.558
H14   -0.182  3.706   -2.113  2.129      4.699      1.100
H15   -0.738  0.108   -2.407  -0.538     1.911      2.722
H16   -2.355  0.910   -2.185  2.091      -0.682     1.967
H17   -1.939  -1.241  -0.700  1.119      3.921      0.639
H18   -2.316  0.464   0.331   0.945      -0.420     -1.688
H19   2.518   -3.127  3.521   -0.721     0.246      -2.213
H20   3.104   -2.013  1.929   0.039      -1.686     1.361
H21   2.705   -1.475  3.438   -0.432     0.694      0.104